# Geometry, calculated (gas phase, Å, at the energy minimum)

39
C14H19F3N2O
H -3.50 -2.35 2.07
H 3.58 0.36 -2.92
H -2.32 2.16 3.83
H 0.73 1.68 0.71
C 1.40 -0.05 -0.32
C -1.78 0.72 1.06
H -1.29 -0.50 -0.60
F 1.62 -3.06 -2.44
N -1.90 0.26 3.28
H -2.52 0.69 -0.94
H 2.67 2.53 -0.29
H -2.96 -2.08 0.41
H 3.37 -1.05 -0.67
H -1.15 -2.13 2.89
C -2.67 -2.47 1.39
H -2.46 -3.53 1.27
H -2.23 2.89 1.41
N -2.13 1.56 3.05
C 1.10 -2.36 -1.39
C -0.53 1.48 -1.00
C -1.58 0.54 -0.41
C 0.84 1.37 -0.34
O 2.39 1.76 -2.19
H 1.29 -0.58 0.61
F -0.24 -2.63 -1.38
H -0.43 1.29 -2.07
C -2.07 1.88 1.74
C -1.44 -1.73 1.92
F 4.40 1.19 -1.30
H -0.87 2.51 -0.90
H 1.38 3.25 -1.27
C 1.34 -0.91 -1.56
H 1.53 -2.77 -0.47
H -0.60 -1.89 1.23
C -1.68 -0.26 2.08
C 3.26 0.72 -1.95
C 1.85 2.31 -0.98
C 2.66 -0.36 -1.10
H 0.91 -0.48 -2.45
SMILES: CCc1n[nH]cc1CC[C@@H]1CO[C@@H](F)[C@@H]2[C@@H](C(F)F)[C@H]12

28
C8H16N2OSi
N -1.71 -0.70 2.69
H -2.12 -0.70 3.60
H -1.98 1.31 2.04
C -0.98 -0.19 0.71
H 0.06 -3.47 0.71
H -1.97 -3.33 -0.74
H 3.09 1.04 -0.30
C 2.20 0.42 -0.27
H -0.29 2.59 -2.56
Si 0.67 1.42 -0.62
O -0.68 0.45 -0.46
H -0.54 -3.65 -1.73
H -1.23 -2.02 -1.66
H 0.61 1.16 -3.06
H 0.84 -2.22 -0.24
C -1.61 0.33 1.82
C 0.61 2.00 -2.37
C -0.13 -2.58 0.11
H 1.42 3.50 0.47
H 2.15 -0.04 0.72
C -1.02 -2.92 -1.08
H 1.48 2.62 -2.60
C 0.56 2.84 0.58
H 0.56 2.48 1.62
N -1.20 -1.85 2.21
C -0.74 -1.55 1.00
H -0.34 3.43 0.42
H 2.32 -0.38 -1.01
SMILES: CCc1n[nH]cc1O[Si](C)(C)C

21
C8H9Br2NO
O -0.55 1.49 0.25
H 3.03 -0.11 -0.56
C 0.31 -0.44 -0.76
H 2.25 1.37 0.01
H 1.45 -0.18 -2.51
H 0.67 1.30 -1.92
C 1.21 0.40 -1.62
H -1.18 1.75 2.21
N 0.39 -1.76 -0.90
H -2.46 1.85 0.97
H -1.27 3.15 1.12
Br -2.33 -3.18 1.85
C -1.42 2.08 1.20
Br -0.14 -4.41 -0.43
C -1.35 -0.69 0.96
C 2.49 0.79 -0.87
C -1.25 -2.07 0.79
H -2.04 -0.30 1.69
C -0.36 -2.56 -0.15
H 3.14 1.38 -1.51
C -0.56 0.14 0.18
SMILES: CCc1nc(Br)c(Br)cc1OC

39
C13H19N5O2
H 1.82 1.88 -0.89
N 5.68 0.47 0.01
H 0.40 1.85 1.11
H 3.71 -1.34 -0.45
C -4.92 0.41 1.70
N -2.96 0.01 0.20
C -1.43 -1.07 -1.40
C -0.43 -1.01 -2.08
C 3.32 -0.35 -0.21
N 3.07 -0.29 1.21
H -6.16 1.36 0.20
C -6.28 0.75 1.09
N 2.08 -0.19 -0.99
H -3.64 -3.04 -0.85
C 1.99 -0.89 -2.15
H 5.53 0.32 1.00
H -4.38 1.31 1.96
C -4.06 -0.36 0.77
H 2.04 0.72 2.70
O 2.91 -1.51 -2.65
C -2.59 -1.08 -0.60
H 4.04 1.69 -0.39
H 2.62 -1.16 1.50
O -4.47 -1.60 0.42
C -3.52 -2.05 -0.45
H 6.10 -0.38 -0.35
H 0.29 0.09 1.04
H 2.82 1.75 1.51
H -6.82 -0.16 0.82
C 2.24 0.83 1.63
H -5.05 -0.18 2.61
H -6.89 1.30 1.81
H 0.77 -1.39 -3.65
C 1.26 0.97 -0.65
N 0.72 -0.90 -2.78
H 0.36 0.98 -1.24
C 0.94 0.94 0.84
C 4.38 0.68 -0.63
H 4.50 0.62 -1.71
SMILES: CCc1nc(C#CNC(=O)N2CCCN[C@@H]2CN)co1

30
C11H14N2O2S
H 2.86 -0.75 2.80
N -0.74 0.36 -0.17
C -1.06 -1.79 -1.08
H 3.76 -0.28 1.37
H 2.11 1.52 3.02
C -1.70 -2.58 -1.74
H 1.51 2.84 2.03
H 3.13 -1.92 1.50
H 2.97 1.99 1.57
C -0.03 1.22 0.56
H 1.14 3.62 -0.22
H 1.22 -2.35 0.17
C 0.07 3.53 -0.41
C 0.90 -1.33 0.30
H -0.37 4.53 -0.38
N -4.13 -3.06 -2.67
H -0.50 3.04 1.62
H -1.66 2.53 0.40
C 1.64 -0.43 1.06
H -4.56 -3.04 -1.76
C -0.28 -0.89 -0.29
C -0.60 2.62 0.61
C 1.98 1.87 1.99
H -4.20 -2.19 -3.18
S -2.63 -3.68 -2.66
H -0.07 3.13 -1.41
C 1.18 0.88 1.19
O -2.16 -3.62 -4.00
O -2.69 -4.89 -1.93
C 2.92 -0.87 1.72
SMILES: CCc1nc(C#CS(N)(=O)=O)cc(C)c1C

41
C15H17F2N3O2S2
C -1.26 -2.89 -0.39
C 2.64 -0.08 -0.91
H -0.18 -0.07 -3.50
H 4.23 3.34 0.16
H -5.34 -2.98 2.39
H -1.04 -4.86 0.42
N 0.71 1.81 1.08
H 0.71 1.44 -3.18
H 3.69 4.63 1.24
O 1.70 -0.47 -1.83
O -2.66 1.86 0.36
H 2.25 -0.05 0.11
F 3.12 1.15 -1.22
N -0.29 3.35 -0.34
C -1.15 -4.37 -0.55
C -2.30 -2.33 0.38
H -0.29 -4.63 -1.17
C -4.59 -2.33 1.93
S -3.44 -3.44 1.11
C -2.37 -0.95 0.52
H 3.27 1.62 1.74
H 2.74 2.90 2.81
C 1.64 2.73 1.03
C -0.34 2.20 0.30
H -0.95 1.26 -2.59
F 3.65 -0.94 -1.02
H -3.15 -0.48 1.10
H -5.08 -1.68 1.21
C -1.57 1.35 0.19
N 0.49 0.23 -1.51
S 1.17 4.03 0.00
C 4.01 3.59 1.20
H -4.10 -1.75 2.70
C 2.94 2.66 1.76
H -2.05 -4.78 -1.02
C -0.34 -2.04 -1.00
H 4.92 3.50 1.78
C -0.41 -0.66 -0.85
C -0.01 0.74 -2.78
H 0.45 -2.47 -1.61
C -1.42 -0.11 -0.06
SMILES: CCc1nc(C(=O)c2cc(SC)c(C)cc2N(C)OC(F)F)ns1